Bond strengths, computed (isolated molecules, 298.15 K, some bonds left out, machine-learned potential, ±0.6 kcal/mol)

**CC(=O)C(N)C(=O)OCCO**

bond,radicals formed,bond dissociation enthalpy (kcal/mol)
C-C,[CH3] + NC([C]=O)C(=O)OCCO,85.6
C-C,C[C]=O + N[CH]C(=O)OCCO,62.8
C-N,CC(=O)[CH]C(=O)OCCO + [NH2],78.9
C-O,CC(=O)C(N)[C]=O + [O]CCO,100.3
C-C,[CH2]OC(=O)C(N)C(C)=O + [CH2]O,87.7
C-O,[CH2]COC(=O)C(N)C(C)=O + [OH],95.4
C-H,[CH2]C(=O)C(N)C(=O)OCCO + [H],94.1
C-H,CC(=O)[C](N)C(=O)OCCO + [H],70.6
N-H,CC(=O)C([NH])C(=O)OCCO + [H],101.9
C-H,CC(=O)C(N)C(=O)O[CH]CO + [H],100.8
C-H,CC(=O)C(N)C(=O)OC[CH]O + [H],92.4
O-H,CC(=O)C(N)C(=O)OCC[O] + [H],106.0

**CC(=O)OC(CN(C)C)c1ccc(N)cc1**

bond,radicals formed,bond dissociation enthalpy (kcal/mol)
C-C,[CH3] + CN(C)CC(O[C]=O)c1ccc(N)cc1,93.9
C-O,C[C]=O + CN(C)CC([O])c1ccc(N)cc1,95.8
C-O,CC([O])=O + CN(C)C[CH]c1ccc(N)cc1,77.5
C-C,CC(=O)O[CH]c1ccc(N)cc1 + [CH2]N(C)C,69.1
C-N,[CH2]C(OC(C)=O)c1ccc(N)cc1 + C[N]C,80.5
C-N,C[N]CC(OC(C)=O)c1ccc(N)cc1 + [CH3],78.7
C-C,CC(=O)O[CH]CN(C)C + Nc1cc[c]cc1,103.3
C-N,CC(=O)OC(CN(C)C)c1cc[c]cc1 + [NH2],104.3
C-H,[CH2]C(=O)OC(CN(C)C)c1ccc(N)cc1 + [H],98.9
C-H,CC(=O)O[C](CN(C)C)c1ccc(N)cc1 + [H],87.7
C-H,CC(=O)OC([CH]N(C)C)c1ccc(N)cc1 + [H],93.4
C-H,[CH2]N(C)CC(OC(C)=O)c1ccc(N)cc1 + [H],92.6
C-H,CC(=O)OC(CN(C)C)c1[c]cc(N)cc1 + [H],112.6
C-H,CC(=O)OC(CN(C)C)c1c[c]c(N)cc1 + [H],113.1
N-H,CC(=O)OC(CN(C)C)c1ccc([NH])cc1 + [H],90.8

**O=Cc1ccc2ccc(S)cc2n1**

bond,radicals formed,bond dissociation enthalpy (kcal/mol)
C-C,[CH]=O + Sc1ccc2cc[c]nc2c1,93.1
C-S,O=Cc1ccc2cc[c]cc2n1 + [SH],88.2
C-H,O=[C]c1ccc2ccc(S)cc2n1 + [H],93.5
C-H,O=Cc1[c]cc2ccc(S)cc2n1 + [H],115.5
C-H,O=Cc1c[c]c2ccc(S)cc2n1 + [H],112.6
C-H,O=Cc1ccc2[c]cc(S)cc2n1 + [H],113.2
C-H,O=Cc1ccc2c[c]c(S)cc2n1 + [H],113.4
S-H,O=Cc1ccc2ccc([S])cc2n1 + [H],81.5
C-H,O=Cc1ccc2ccc(S)[c]c2n1 + [H],115.2